Reaction thermochemistry, computed (gas phase, 298.15 K, ±0.9 kcal/mol)

reaction: type; heat of reaction (kcal/mol); Gibbs energy of reaction (kcal/mol)
N=C(C[SiH3])c1ccc(F)cc1 + C (methane) ⇌ CC[SiH3] + N=Cc1ccc(F)cc1: exchange of groups with methane; 7.5; 5.2
N=C(C[SiH3])c1ccc(F)cc1 + C (methane) ⇌ CC(=N)c1ccc(F)cc1 + C[SiH3]: exchange of groups with methane; 0.5; -0.9
N=C(C[SiH3])c1ccc(F)cc1 + ClCl (chlorine) ⇌ N=C(C[SiH3])c1ccc(F)c(Cl)c1 + Cl (hydrogen chloride): chlorination of the aromatic ring; -26.6; -25.9
N=C(C[SiH3])c1ccc(F)cc1 + O[N+](=O)[O-] (nitric acid) ⇌ N=C(C[SiH3])c1ccc(F)c([N+](=O)[O-])c1 + O (water): nitration of the aromatic ring with nitric acid; -23.5; -21.9
N=C(C[SiH3])c1ccc(F)cc1 + ClCl (chlorine) ⇌ N=C(c1ccc(F)cc1)C([SiH3])Cl + Cl (hydrogen chloride): chlorination of a saturated carbon; -26.0; -25.1
N=C(C[SiH3])c1ccc(F)cc1 + [H][H] (hydrogen) ⇌ NC(C[SiH3])c1ccc(F)cc1: hydrogenation of the C=N bond; -18.6; -9.9
N=C(C[SiH3])c1ccc(F)cc1 + ClCl (chlorine) ⇌ N=C(C[SiH3])c1ccc(F)cc1Cl + Cl (hydrogen chloride): chlorination of the aromatic ring; -26.1; -25.8
N=C(C[SiH3])c1ccc(F)cc1 + O[N+](=O)[O-] (nitric acid) ⇌ N=C(C[SiH3])c1ccc(F)cc1[N+](=O)[O-] + O (water): nitration of the aromatic ring with nitric acid; -24.3; -22.6
N=C(Cc1ccc(C(F)(F)F)cc1)c1ccco1 + C (methane) ⇌ CC(=N)c1ccco1 + Cc1ccc(C(F)(F)F)cc1: exchange of groups with methane; 2.2; -1.6
N=C(Cc1ccc(C(F)(F)F)cc1)c1ccco1 + ClCl (chlorine) ⇌ N=C(c1ccco1)C(Cl)c1ccc(C(F)(F)F)cc1 + Cl (hydrogen chloride): chlorination of a saturated carbon; -26.4; -25.7
N=C(Cc1ccc(C(F)(F)F)cc1)c1ccco1 + [H][H] (hydrogen) ⇌ NC(Cc1ccc(C(F)(F)F)cc1)c1ccco1: hydrogenation of the C=N bond; -19.4; -10.9
N=C(Cc1ccc(C(F)(F)F)cc1)c1ccco1 + O[N+](=O)[O-] (nitric acid) ⇌ N=C(Cc1ccc(C(F)(F)F)c([N+](=O)[O-])c1)c1ccco1 + O (water): nitration of the aromatic ring with nitric acid; -22.3; -20.3
N=C(Cc1ccc(C(F)(F)F)cc1)c1ccco1 + O[N+](=O)[O-] (nitric acid) ⇌ N=C(Cc1ccc(C(F)(F)F)cc1)c1ccc([N+](=O)[O-])o1 + O (water): nitration of the aromatic ring with nitric acid; -24.4; -22.9
N=C(Cc1ccc(C(F)(F)F)cc1)c1ccco1 + C (methane) ⇌ Cc1ccco1 (2-methylfuran) + N=CCc1ccc(C(F)(F)F)cc1: exchange of groups with methane; 9.1; 5.6
N=C(Cc1ccc(C(F)(F)F)cc1)c1ccco1 + ClCl (chlorine) ⇌ N=C(Cc1ccc(C(F)(F)F)cc1)c1occc1Cl + Cl (hydrogen chloride): chlorination of the aromatic ring; -24.7; -23.6
N=C(Cc1ccc(C(F)(F)F)cc1)c1ccco1 + ClCl (chlorine) ⇌ N=C(Cc1ccc(C(F)(F)F)c(Cl)c1)c1ccco1 + Cl (hydrogen chloride): chlorination of the aromatic ring; -26.3; -25.3